# Reaction energies (calculated, gas phase, 298.15 K, ±0.6 kcal/mol)

reaction	reaction enthalpy (kcal/mol)
CC(C)CC=NCN + ClCl → CC(C)C(Cl)C=NCN + Cl	-30.0
CC(C)CC=NCN + [H][H] → CC(C)CCNCN	-18.9
CC(C)CC=NCO + ClCl → CC(CCl)CC=NCO + Cl	-28.9
CC(C)CC=NCO → CC(C)CC=NC=O + [H][H]	13.6
CC(C)CC=NCS + ClCl → CC(C)CC=NC(S)Cl + Cl	-29.4
CC(C)CC=NCS + C → CCC + CCC=NCS	4.5
CC(C)CN=CCBr + C → C=NCC(C)C + CCBr	6.7
CC(C)CN=CCBr + ClCl → CC(C)C(Cl)N=CCBr + Cl	-33.2